Calculated conformers (gas phase, atoms numbered as in the SMILES, hydrogens last, from a machine-learned potential, ±0.4 kJ/mol)

CC(C)CC(=O)CC(F)F:

{"conformer": "1", "shape": "C1-C2-C4-C5 -167°; C2-C4-C5-O6 12°; C4-C5-C7-C8 -151°; C5-C7-C8-F9 72°", "energy_above_the_lowest_kj_per_mol": 0.00}
{"conformer": "2", "shape": "C1-C2-C4-C5 167°; C2-C4-C5-O6 -7°; C4-C5-C7-C8 -111°; C5-C7-C8-F9 65°", "energy_above_the_lowest_kj_per_mol": 0.64}
{"conformer": "3", "shape": "C1-C2-C4-C5 -71°; C2-C4-C5-O6 -4°; C4-C5-C7-C8 -151°; C5-C7-C8-F9 70°", "energy_above_the_lowest_kj_per_mol": 0.95}
{"conformer": "4", "shape": "C1-C2-C4-C5 65°; C2-C4-C5-O6 -105°; C4-C5-C7-C8 -132°; C5-C7-C8-F9 69°", "energy_above_the_lowest_kj_per_mol": 1.49}
{"conformer": "5", "shape": "C1-C2-C4-C5 175°; C2-C4-C5-O6 120°; C4-C5-C7-C8 -146°; C5-C7-C8-F9 71°", "energy_above_the_lowest_kj_per_mol": 2.61}

C#CCCC(OC)OC:

{"conformer": "1", "shape": "C2-C3-C4-C5 63°; C3-C4-C5-O6 -169°; C4-C5-O6-C7 -59°; C4-C5-O8-C9 -169°", "energy_above_the_lowest_kj_per_mol": 0.00}
{"conformer": "2", "shape": "C2-C3-C4-C5 -64°; C3-C4-C5-O6 -179°; C4-C5-O6-C7 -171°; C4-C5-O8-C9 -61°", "energy_above_the_lowest_kj_per_mol": 0.79}
{"conformer": "3", "shape": "C2-C3-C4-C5 177°; C3-C4-C5-O6 53°; C4-C5-O6-C7 61°; C4-C5-O8-C9 171°", "energy_above_the_lowest_kj_per_mol": 1.12}
{"conformer": "4", "shape": "C2-C3-C4-C5 177°; C3-C4-C5-O6 -169°; C4-C5-O6-C7 -59°; C4-C5-O8-C9 -171°", "energy_above_the_lowest_kj_per_mol": 1.59}
{"conformer": "5", "shape": "C2-C3-C4-C5 -65°; C3-C4-C5-O6 -65°; C4-C5-O6-C7 172°; C4-C5-O8-C9 -91°", "energy_above_the_lowest_kj_per_mol": 3.79}